Vibrations (computed, gas phase, harmonic)

**Nc1ccc(COCOC[C@H]2CO2)cc1, C11H15NO3**

Vibrational wavenumbers, cm⁻¹: 22, 37, 52, 58, 84, 106, 153, 197, 242, 269, 286, 316, 369, 396, 401, 414, 437, 475, 492, 555, 626, 641, 652, 724, 794, 830, 835, 838, 863, 882, 919, 939, 960, 972, 992, 1000, 1024, 1034, 1093, 1105, 1112, 1143, 1156, 1163, 1168, 1189, 1198, 1203, 1245, 1258, 1282, 1295, 1306, 1335, 1352, 1360, 1392, 1403, 1441, 1472, 1473, 1495, 1513, 1524, 1535, 1561, 1634, 1657, 1674, 3001, 3020, 3023, 3074, 3082, 3093, 3119, 3144, 3167, 3168, 3183, 3186, 3221, 3566, 3668
Zero-point energy: 660.0 kJ/mol
Entropy at 298.15 K (vibrations below 60 cm^-1 counted as 60): 506.0 J/(mol K)
Rotational constants (GHz): 0.730, 0.526, 0.357

**CC(=O)c1ccc2nc(C=O)[nH]c2c1, C10H8N2O2**

Vibrational wavenumbers, cm⁻¹: 46, 78, 116, 122, 183, 205, 220, 271, 310, 350, 374, 438, 486, 500, 539, 556, 590, 638, 654, 683, 733, 764, 778, 836, 851, 912, 934, 974, 990, 1010, 1021, 1047, 1073, 1150, 1190, 1248, 1275, 1309, 1330, 1370, 1377, 1396, 1466, 1476, 1479, 1488, 1530, 1559, 1619, 1669, 1742, 1746, 3022, 3047, 3118, 3168, 3204, 3209, 3219, 3655
Zero-point energy: 432.7 kJ/mol
Entropy at 298.15 K (vibrations below 60 cm^-1 counted as 60): 445.4 J/(mol K)
Rotational constants (GHz): 2.158, 0.348, 0.300

**O=C(O)/C(=N/O)c1ccccc1, C8H7NO3**

Vibrational wavenumbers, cm⁻¹: 56, 68, 102, 178, 227, 262, 298, 357, 407, 426, 462, 478, 592, 599, 626, 674, 696, 707, 752, 768, 805, 858, 941, 991, 1010, 1015, 1023, 1042, 1062, 1108, 1177, 1203, 1209, 1294, 1323, 1363, 1400, 1411, 1483, 1533, 1628, 1651, 1681, 1835, 3186, 3197, 3206, 3219, 3220, 3680, 3822
Zero-point energy: 372.7 kJ/mol
Entropy at 298.15 K (vibrations below 60 cm^-1 counted as 60): 417.6 J/(mol K)
Rotational constants (GHz): 1.614, 0.711, 0.532